Relaxed molecules, calculated positions (Å). Atoms in the order of the SMILES, hydrogens last

**CN(C)CBr**

| atom | x (Å) | y (Å) | z (Å) |
| --- | --- | --- | --- |
| C1 | -0.613 | -1.172 | 0.481 |
| N2 | -0.372 | 0.035 | -0.286 |
| C3 | -0.415 | 1.239 | 0.524 |
| C4 | 0.697 | -0.038 | -1.162 |
| Br5 | 2.543 | -0.203 | -0.251 |
| H6 | -0.622 | -2.031 | -0.186 |
| H7 | 0.161 | -1.325 | 1.242 |
| H8 | -1.582 | -1.097 | 0.970 |
| H9 | -0.281 | 2.111 | -0.114 |
| H10 | 0.371 | 1.238 | 1.286 |
| H11 | -1.385 | 1.307 | 1.012 |
| H12 | 0.823 | 0.867 | -1.742 |
| H13 | 0.675 | -0.932 | -1.772 |

Angles: C1–N2–C3 113°, C1–N2–C4 115°, C3–N2–C4 115°, N2–C4–Br5 115°

**Nc1ccc([C@H](O)[C@@H](O)C[SiH3])cc1**

| atom | x (Å) | y (Å) | z (Å) |
| --- | --- | --- | --- |
| N1 | 2.978 | -3.299 | -0.823 |
| C2 | 2.283 | -2.127 | -0.523 |
| C3 | 1.927 | -1.830 | 0.796 |
| C4 | 1.284 | -0.640 | 1.100 |
| C5 | 0.982 | 0.289 | 0.103 |
| C6 | 0.237 | 1.553 | 0.429 |
| O7 | 0.719 | 2.170 | 1.625 |
| C8 | -1.243 | 1.308 | 0.696 |
| O9 | -1.871 | 2.524 | 1.066 |
| C10 | -1.985 | 0.764 | -0.509 |
| Si11 | -3.839 | 0.679 | -0.229 |
| C12 | 1.348 | -0.008 | -1.206 |
| C13 | 1.988 | -1.199 | -1.523 |
| H14 | 2.834 | -4.046 | -0.164 |
| H15 | 2.862 | -3.620 | -1.770 |
| H16 | 2.160 | -2.536 | 1.582 |
| H17 | 1.017 | -0.424 | 2.126 |
| H18 | 0.314 | 2.254 | -0.409 |
| H19 | 1.662 | 2.319 | 1.528 |
| H20 | -1.310 | 0.589 | 1.524 |
| H21 | -1.311 | 2.933 | 1.733 |
| H22 | -1.785 | 1.397 | -1.378 |
| H23 | -1.617 | -0.236 | -0.745 |
| H24 | -4.113 | 0.046 | 1.078 |
| H25 | -4.439 | -0.162 | -1.288 |
| H26 | -4.478 | 2.004 | -0.277 |
| H27 | 1.127 | 0.701 | -1.996 |
| H28 | 2.269 | -1.409 | -2.547 |

Angles: N1–C2–C3 121°, N1–C2–C13 121°, C3–C2–C13 119°, C2–C3–C4 120°, C3–C4–C5 121°, C4–C5–C6 121°, C4–C5–C12 118°, C6–C5–C12 121°, C5–C6–O7 112°, C5–C6–C8 113°, O7–C6–C8 104°, C6–C8–O9 110°, C6–C8–C10 113°, O9–C8–C10 107°, C8–C10–Si11 112°, C5–C12–C13 121°, C2–C13–C12 120°